A molecule relaxed and distorted: calculated positions (nm); atoms in the order of the SMILES, hydrogens last

# CC(=S)OCCCl

16.6 kJ/mol higher:
atom x y z
C1 -0.2411 -0.0258 0.0062
C2 -0.1134 -0.0152 0.0786
S3 -0.0917 -0.0313 0.2342
O4 -0.0185 0.0075 -0.0138
C5 0.1178 0.0154 0.0311
C6 0.2064 0.0384 -0.0858
Cl7 0.2122 -0.1018 -0.1952
H8 -0.2404 -0.1082 -0.0691
H9 -0.2599 0.0665 -0.0491
H10 -0.3263 -0.0417 0.0773
H11 0.1282 0.1019 0.1012
H12 0.1437 -0.0788 0.0850
H13 0.3099 0.0588 -0.0564
H14 0.1717 0.1252 -0.1475

Relaxed:
atom x y z
C1 -0.2441 -0.0258 0.0050
C2 -0.1122 -0.0164 0.0750
S3 -0.0897 -0.0316 0.2356
O4 -0.0156 0.0063 -0.0143
C5 0.1188 0.0154 0.0328
C6 0.2067 0.0383 -0.0869
Cl7 0.2111 -0.1044 -0.1934
H8 -0.2405 -0.1073 -0.0672
H9 -0.2623 0.0663 -0.0503
H10 -0.3236 -0.0427 0.0765
H11 0.1270 0.0989 0.1025
H12 0.1451 -0.0762 0.0855
H13 0.3086 0.0573 -0.0544
H14 0.1710 0.1219 -0.1463